# Geometry, computed (isolated molecules, Å, at the energy minimum)

21
C8H9NO3
O 0.2486 2.6649 0.0827
H 1.5946 0.6684 2.2078
H 2.3929 2.0988 -1.1590
C 0.0536 -0.3384 1.1492
C 2.3270 1.5297 -0.2379
C 0.6958 0.9352 1.6572
H 3.1526 1.7935 0.4245
C -1.3755 -0.2166 0.6632
H -1.5138 0.7660 0.2117
H -2.0243 -0.2568 1.5412
H -1.5498 -2.3124 0.1410
N -1.4312 -3.1288 -3.3158
C -0.8998 -1.2459 -1.5509
C -1.7287 -1.3301 -0.3003
C -1.1768 -2.2960 -2.5537
O -0.0655 -0.4049 -1.7713
H -0.0049 1.4838 2.2843
C 1.0261 1.8161 0.4524
O 0.6555 -1.3873 1.1099
H 2.4041 0.4622 -0.4450
H -2.7806 -1.3013 -0.5913

Structure: CC(=O)CC(=O)CCC(=O)C#N